Reaction thermochemistry (calculated, gas phase, 298.15 K, ±2 to 5 kJ/mol):

reaction,type,heat of reaction (kJ/mol),ΔG (kJ/mol)
NNC12CCc3c[nH]nc3C1CSC(S(N)(=O)=O)C2 + chlorine (ClCl) ⇌ NNC12CCc3c(n[nH]c3Cl)C1CSC(S(N)(=O)=O)C2 + hydrogen chloride (Cl),chlorination of the aromatic ring,-95.6,-99.7
NNC12CCc3c[nH]nc3C1CSC(S(N)(=O)=O)C2 + chlorine (ClCl) ⇌ NNC12CCc3c[nH]nc3C1CSC(Cl)(S(N)(=O)=O)C2 + hydrogen chloride (Cl),chlorination of a saturated carbon,-87.6,-88.9
NNC12CCc3c[nH]nc3C1CSC(S(N)(=O)=O)C2 + chlorine (ClCl) ⇌ NNC12CC(S(N)(=O)=O)SCC1c1n[nH]cc1CC2Cl + hydrogen chloride (Cl),chlorination of a saturated carbon,-111.4,-114.2
NNC12CCc3c[nH]nc3C1CSC(S(N)(=O)=O)C2 + hydrogen peroxide (OO) ⇌ NNC12CCc3c[nH]nc3C1CS(=O)C(S(N)(=O)=O)C2 + water (O),oxidation of the sulfur atom with hydrogen peroxide,-201.6,-200.3
NNC12CNCCCOC1CCS2 + chlorine (ClCl) ⇌ NNC12CNCCCOC1(Cl)CCS2 + hydrogen chloride (Cl),chlorination of a saturated carbon,-114.3,-109.8
NNC12CNCCCOC1CCS2 + hydrogen peroxide (OO) ⇌ NNC12CNCCCOC1CCS2=O + water (O),oxidation of the sulfur atom with hydrogen peroxide,-218.4,-212.5
NNC12CNCCCOC1CCS2 + chlorine (ClCl) ⇌ NNC12CNCC(Cl)COC1CCS2 + hydrogen chloride (Cl),chlorination of a saturated carbon,-118.9,-118.9
NNC12CSCC(Oc3ccccc3)CC1(C(=O)O)CCS2 + chlorine (ClCl) ⇌ NNC12CSCC(Oc3ccc(Cl)cc3)CC1(C(=O)O)CCS2 + hydrogen chloride (Cl),chlorination of the aromatic ring,-125.2,-122.4
NNC12CSCC(Oc3ccccc3)CC1(C(=O)O)CCS2 + hydrogen peroxide (OO) ⇌ NNC12CSCC(Oc3ccccc3)CC1(C(=O)O)CCS2=O + water (O),oxidation of the sulfur atom with hydrogen peroxide,-218.3,-213.1
NNC12CSCC(Oc3ccccc3)CC1(C(=O)O)CCS2 + hydrogen peroxide (OO) ⇌ NNC12CS(=O)CC(Oc3ccccc3)CC1(C(=O)O)CCS2 + water (O),oxidation of the sulfur atom with hydrogen peroxide,-191.6,-186.6
NNC12CSCC(Oc3ccccc3)CC1(C(=O)O)CCS2 + nitric acid (O[N+](=O)[O-]) ⇌ NNC12CSCC(Oc3ccccc3[N+](=O)[O-])CC1(C(=O)O)CCS2 + water (O),nitration of the aromatic ring with nitric acid,-103.3,-96.0
NNC1C(C=O)C1C=O + chlorine (ClCl) ⇌ NNC1C(C=O)C1(Cl)C=O + hydrogen chloride (Cl),chlorination of a saturated carbon,-92.3,-91.2
NNC1C(C=O)C1C=O + methane (C) ⇌ formaldehyde (C=O) + CC1C(C=O)C1NN,exchange of groups with methane,56.5,51.0
NNC1C(C=O)C1C=O + hydroxylamine (NO) ⇌ NNC1C(C=O)C1C=NO + water (O),oxime formation,-43.8,-39.9
NNC1C(C=O)C1C=O + hydrogen ([H][H]) ⇌ NNC1C(C=O)C1CO,hydrogenation of the C=O bond,-69.2,-32.3
NNC1CC(Br)NN1 + chlorine (ClCl) ⇌ NNC1(Cl)CC(Br)NN1 + hydrogen chloride (Cl),chlorination of a saturated carbon,-136.8,-133.8
NNC1CC(Br)NN1 + chlorine (ClCl) ⇌ NNC1NNC(Br)C1Cl + hydrogen chloride (Cl),chlorination of a saturated carbon,-107.9,-106.2
NNC1CC(Br)NN1 ⇌ NNC1C=CNN1 + hydrogen bromide (Br),loss of hydrogen bromide,67.1,21.6
NNC1CC(Br)NN1 + ammonia (N) ⇌ NNC1CC(N)NN1 + hydrogen bromide (Br),exchange of bromine for amino,18.8,21.8
NNC1CC(COc2csc(C(=O)O)n2)CNC1O ⇌ NNC1CC(COc2csc(C(=O)O)n2)CNC1=O + hydrogen ([H][H]),loss of hydrogen from the alcohol,15.1,-27.8
NNC1CC(COc2csc(C(=O)O)n2)CNC1O + methane (C) ⇌ CC1CNC(O)C(NN)C1 + COc1csc(C(=O)O)n1,exchange of groups with methane,22.7,5.0
NNC1CC(COc2csc(C(=O)O)n2)CNC1O + chlorine (ClCl) ⇌ NNC1CC(C(Cl)Oc2csc(C(=O)O)n2)CNC1O + hydrogen chloride (Cl),chlorination of a saturated carbon,-124.6,-125.4
NNC1CC(COc2csc(C(=O)O)n2)CNC1O ⇌ NNC1=CNCC(COc2csc(C(=O)O)n2)C1 + water (O),loss of water,33.4,-15.2